Conformers (calculated, isolated molecules, atoms numbered as in the SMILES, hydrogens last, ±0.1 kcal/mol):

CN[C@@H]1[C@@H]2CCS[C@@H]([N+](=O)[O-])[C@@H]21:

conformer,shape,relative energy (kcal/mol)
1,C1-N2-C3-C4 -87°; S7-C8-N9-O10 -100°,0.00
2,C1-N2-C3-C4 160°; S7-C8-N9-O10 80°,0.78
3,C1-N2-C3-C4 -93°; S7-C8-N9-O10 78°,0.96
4,C1-N2-C3-C4 162°; S7-C8-N9-O10 -171°,1.34
5,C1-N2-C3-C4 -89°; S7-C8-N9-O10 -119°,2.89

CN[C@@H]1[C@@H]2CCS[C@H]([N+](=O)[O-])[C@H]21:

conformer,shape,relative energy (kcal/mol)
1,C1-N2-C3-C4 155°; S7-C8-N9-O10 98°,0.00
2,C1-N2-C3-C4 -87°; S7-C8-N9-O10 101°,0.20
3,C1-N2-C3-C4 146°; S7-C8-N9-O10 -76°,1.03
4,C1-N2-C3-C4 -73°; S7-C8-N9-O10 104°,1.86
5,C1-N2-C3-C4 -89°; S7-C8-N9-O10 66°; C3 on C4 equatorial; N9 on C8 equatorial; C3 on C12 equatorial,1.88

CN[C@@H]1[C@H]2CCS[C@@H]([N+](=O)[O-])[C@H]21:

conformer,shape,relative energy (kcal/mol)
1,C1-N2-C3-C4 157°; S7-C8-N9-O10 38°,0.00
2,C1-N2-C3-C4 -87°; S7-C8-N9-O10 -146°,0.41
3,C1-N2-C3-C4 147°; S7-C8-N9-O10 39°,1.60
4,C1-N2-C3-C4 154°; S7-C8-N9-O10 14°,2.52
5,C1-N2-C3-C4 -88°; S7-C8-N9-O10 17°,2.87

N#CCCCc1ccco1:

conformer,shape,relative energy (kcal/mol)
1,C2-C3-C4-C5 59°; C3-C4-C5-C6 57°; C4-C5-C6-C7 -114°,0.00
2,C2-C3-C4-C5 -179°; C3-C4-C5-C6 -59°; C4-C5-C6-C7 119°,0.97
3,C2-C3-C4-C5 61°; C3-C4-C5-C6 177°; C4-C5-C6-C7 115°,1.10
4,C2-C3-C4-C5 62°; C3-C4-C5-C6 63°; C4-C5-C6-C7 96°,1.23
5,C2-C3-C4-C5 179°; C3-C4-C5-C6 177°; C4-C5-C6-C7 114°,1.73

C#C[C@@H]1N[C@@H]2N[C@H](/N=C\C3CC3)N[C@H]2C[C@H]1N(C)C:

conformer,shape,relative energy (kcal/mol)
1,N6-C7-N8-C9 74°; N8-C9-C10-C11 -148°; C15-C16-N17-C18 49°; C2 on C3 equatorial; N6 on C5 equatorial; N13 on C14 equatorial; N17 on C16 equatorial,0.00
2,N6-C7-N8-C9 75°; N8-C9-C10-C11 -151°; C15-C16-N17-C18 -148°; C2 on C3 equatorial; N6 on C5 equatorial; N13 on C14 equatorial; N17 on C16 equatorial,0.38
3,N6-C7-N8-C9 168°; N8-C9-C10-C11 -148°; C15-C16-N17-C18 50°; C2 on C3 equatorial; N6 on C5 equatorial; N13 on C14 equatorial; N17 on C16 equatorial,0.67
4,N6-C7-N8-C9 176°; N8-C9-C10-C11 -146°; C15-C16-N17-C18 -76°; C2 on C3 equatorial; N6 on C5 equatorial; N13 on C14 equatorial; N17 on C16 equatorial,1.32
5,N6-C7-N8-C9 165°; N8-C9-C10-C11 148°; C15-C16-N17-C18 -77°; C2 on C3 equatorial; N6 on C5 equatorial; N13 on C14 equatorial; N17 on C16 equatorial,3.09

C#C[C@@H]1N[C@H]2N[C@@H](/N=C/C3CC3)N[C@@H]2C[C@@H]1N(C)C:

conformer,shape,relative energy (kcal/mol)
1,N6-C7-N8-C9 140°; N8-C9-C10-C11 147°; C15-C16-N17-C18 -177°; C2 on C3 axial; N6 on C5 equatorial; N13 on C14 equatorial; N17 on C16 equatorial,0.00
2,N6-C7-N8-C9 139°; N8-C9-C10-C11 -31°; C15-C16-N17-C18 -179°; C2 on C3 axial; N6 on C5 equatorial; N13 on C14 equatorial; N17 on C16 equatorial,0.29
3,N6-C7-N8-C9 138°; N8-C9-C10-C11 -32°; C15-C16-N17-C18 87°; C2 on C3 axial; N6 on C5 equatorial; N13 on C14 equatorial; N17 on C16 equatorial,0.50
4,N6-C7-N8-C9 138°; N8-C9-C10-C11 -35°; C15-C16-N17-C18 -58°; C2 on C3 axial; N6 on C5 equatorial; N13 on C14 equatorial; N17 on C16 equatorial,0.68
5,N6-C7-N8-C9 -115°; N8-C9-C10-C11 -36°; C15-C16-N17-C18 173°; C2 on C3 axial; N6 on C5 equatorial; N13 on C14 equatorial; N17 on C16 equatorial,4.25